**Bonds broken and formed (calculated, gas phase, 298.15 K, bond dissociation enthalpies in kJ/mol, machine-learned potential, ±2 kJ/mol)**

O=C(O)CC(=O)[SiH3] + OO (hydrogen peroxide) -> O=C(O)O + O=C([SiH3])CO: ΔH -272.3 kJ/mol
  broken: C-C in O=C(O)CC(=O)[SiH3] 354.5, O-O in OO (hydrogen peroxide) 209.5
  formed: C-O in O=C(O)O 465.2, C-O in O=C([SiH3])CO 371.1

C=CC1OCCCC1N + CCl (chloromethane) -> CC1OCCCC1N + C=CCl (vinyl chloride): ΔH -4.8 kJ/mol
  broken: C-C in C=CC1OCCCC1N 412.8, C-Cl in CCl (chloromethane) 349.7
  formed: C-C in CC1OCCCC1N 371.3, C-Cl in C=CCl (vinyl chloride) 396.0

O=CC(F)C=CS + [H][H] (hydrogen) -> FCC=CS + C=O (formaldehyde): ΔH -6.6 kJ/mol
  broken: C-C in O=CC(F)C=CS 273.6, H-H in [H][H] (hydrogen) 435.4
  formed: C-H in FCC=CS 347.1, C-H in C=O (formaldehyde) 368.5

O=C(O)CC1=CC1F + ClCl (chlorine) -> Cl (hydrogen chloride) + O=C(O)CC1=CC1(F)Cl: ΔH -124.7 kJ/mol
  broken: H-C in O=C(O)CC1=CC1F 437.1, Cl-Cl in ClCl (chlorine) 242.0
  formed: H-Cl in Cl (hydrogen chloride) 431.1, C-Cl in O=C(O)CC1=CC1(F)Cl 372.7